Bonds broken and formed, calculated (isolated molecules, 298.15 K, bond dissociation enthalpies in kJ/mol, machine-learned potential, ±1.8 kJ/mol)

BrC(Cc1ccccc1)c1ccco1 + ClCl (chlorine) -> Clc1ccc(CC(Br)c2ccco2)cc1 + Cl (hydrogen chloride)
Broken: C-H in BrC(Cc1ccccc1)c1ccco1 472, Cl-Cl in ClCl (chlorine) 242
Formed: C-Cl in Clc1ccc(CC(Br)c2ccco2)cc1 406, H-Cl in Cl (hydrogen chloride) 431
ΔH = 714 - 837 = -123 kJ/mol

BrCCBr + Br (hydrogen bromide) -> BrBr (bromine) + CCBr (bromoethane)
Broken: Br-C in BrCCBr 287, Br-H in Br (hydrogen bromide) 365
Formed: Br-Br in BrBr (bromine) 192, C-H in CCBr (bromoethane) 417
ΔH = 652 - 609 = 43 kJ/mol

C#CC(Br)CO + Cl (hydrogen chloride) -> OCC(Cl)Br + C#C (acetylene)
Broken: C-C in C#CC(Br)CO 514, Cl-H in Cl (hydrogen chloride) 431
Formed: C-Cl in OCC(Cl)Br 342, C-H in C#C (acetylene) 557
ΔH = 945 - 899 = 46 kJ/mol